Calculated positions (Å) and forces (eV/Å, ±0.009), distorted molecules. Atoms in the order of the SMILES, hydrogens last

# C/C=C/[C@@H](O)Oc1ccccc1

Energy above the relaxed shape: 1.49 eV

atom  x (Å)  y (Å)  z (Å)  Fx (eV/Å)  Fy (eV/Å)  Fz (eV/Å)
C1    -4.59  -0.54  0.18   1.20       -1.83      -3.70
C2    -3.19  -0.94  0.28   3.07       -0.95      0.01
C3    -2.12  -0.10  0.22   -3.82      1.66       0.54
C4    -0.75  -0.46  0.41   2.45       -0.04      1.22
O5    -0.55  -1.79  0.14   2.22       0.20       4.56
O6    0.00   0.38   -0.47  -0.10      -0.53      0.12
C7    1.36   0.41   -0.33  -1.43      2.96       -1.86
C8    2.08   -0.30  0.56   -1.08      -2.18      1.21
C9    3.40   -0.05  0.64   4.59       1.31       -0.09
C10   4.10   0.96   -0.11  -2.89      -2.17      1.21
C11   3.28   1.67   -0.96  3.85       2.49       -1.52
C12   1.97   1.45   -1.09  -2.34      -0.23      -0.86
H13   -5.16  -0.76  0.97   -2.09      -1.54      3.41
H14   -5.01  -1.07  -0.70  -0.03      0.34       0.55
H15   -4.77  0.46   0.05   0.19       2.74       -0.63
H16   -2.85  -2.03  0.32   -1.14      1.39       0.15
H17   -2.36  0.98   0.18   0.39       -0.67      -0.05
H18   -0.35  -0.27  1.51   -0.91      -0.42      -2.04
H19   -0.82  -2.01  -0.68  -1.48      -0.77      -4.21
H20   1.64   -1.14  1.13   0.25       0.64       -0.35
H21   4.06   -0.61  1.30   -0.38      -0.29      0.18
H22   5.15   1.09   -0.06  0.77       0.10       0.21
H23   3.89   2.46   -1.56  -1.71      -1.18      0.72
H24   1.39   2.07   -1.85  0.42       -1.01      1.23

# CCC[C@@H](C)OO

Energy above the relaxed shape: 0.24 eV

atom  x (Å)  y (Å)  z (Å)  Fx (eV/Å)  Fy (eV/Å)  Fz (eV/Å)
C1    -2.72  0.08   0.72   -0.08      0.06       -0.01
C2    -1.42  0.56   0.09   0.31       -0.30      0.81
C3    -0.25  -0.39  0.47   -0.59      0.45       -5.83
C4    1.08   0.09   -0.15  -0.07      -0.15      0.76
C5    2.22   -0.82  0.27   0.06       0.06       -0.06
O6    0.93   0.10   -1.56  -0.30      -0.12      0.15
O7    2.13   0.70   -2.12  -0.02      -0.02      0.07
H8    -2.99  -0.90  0.35   0.00       0.00       0.00
H9    -2.62  0.02   1.81   -0.01      0.00       -0.02
H10   -3.54  0.76   0.50   -0.03      0.00       0.00
H11   -1.54  0.65   -0.99  0.22       -0.18      0.02
H12   -1.17  1.56   0.46   -0.06      0.05       -0.01
H13   -0.16  -0.51  1.47   0.33       -0.37      3.43
H14   -0.47  -1.37  -0.03  0.17       0.51       0.71
H15   1.27   1.12   0.18   0.05       0.02       -0.04
H16   3.16   -0.49  -0.18  0.04       -0.02      0.00
H17   2.02   -1.84  -0.04  0.00       0.00       0.00
H18   2.34   -0.80  1.36   0.01       0.00       0.00
H19   1.74   1.48   -2.53  -0.01      0.00       0.01

# CC(=O)N/C=C\[C@@H]1C[C@H]1N(C)C

Energy above the relaxed shape: 2.40 eV

atom  x (Å)  y (Å)  z (Å)  Fx (eV/Å)  Fy (eV/Å)  Fz (eV/Å)
C1    -1.46  3.25   0.41   -2.54      -1.10      0.65
C2    -2.52  1.99   0.28   13.51      0.37       -2.11
O3    -3.62  2.05   0.38   -10.66     0.58       1.24
N4    -1.78  0.85   -0.10  2.73       -1.08      -0.73
C5    -2.32  -0.38  -0.46  -5.57      4.70       2.52
C6    -1.72  -1.45  -0.79  -0.27      -5.05      -0.97
C7    -0.30  -1.64  -0.89  1.83       -0.70      -2.88
C8    0.39   -2.74  -0.05  1.98       4.15       -3.21
C9    0.68   -1.24  0.12   -0.80      0.68       3.34
N10   1.92   -0.64  -0.17  0.97       -3.10      -0.97
C11   1.87   0.71   -0.51  -1.79      1.41       3.61
C12   2.92   -1.00  0.85   -0.49      0.30       -1.61
H13   -1.81  3.62   1.40   0.99       0.15       -0.42
H14   -0.38  2.96   0.35   -1.06      0.37       0.09
H15   -1.82  3.98   -0.33  0.64       -0.37      0.23
H16   -0.72  0.82   -0.23  -2.24      1.04       0.62
H17   -3.46  -0.28  -0.26  1.93       -0.72      -0.74
H18   -2.40  -2.36  -0.94  1.23       1.41       0.03
H19   0.16   -1.52  -1.94  -0.75      -0.44      1.45
H20   -0.19  -3.17  0.63   -2.13      -1.93      2.86
H21   1.19   -3.24  -0.54  0.48       -0.84      -0.35
H22   0.23   -0.81  1.08   0.21       -0.55      -1.00
H23   2.79   1.09   -0.72  2.50       0.80       -0.70
H24   1.53   1.32   0.45   0.18       -0.45      -1.44
H25   1.22   0.94   -1.31  -1.02      0.05       -1.06
H26   2.98   -2.09  0.87   -0.22      0.25       0.50
H27   2.61   -0.52  1.76   0.32       -0.19      0.80
H28   3.89   -0.66  0.50   0.06       0.27       0.24

# CC(=O)NCN(C)/C=C\[SiH3]

Energy above the relaxed shape: 10.60 eV

atom  x (Å)  y (Å)  z (Å)  Fx (eV/Å)  Fy (eV/Å)  Fz (eV/Å)
C1    -2.19  -2.68  -0.14  0.17       27.04      4.96
C2    -0.62  -2.16  0.03   -2.99      -6.94      -5.37
O3    0.18   -2.90  -0.58  0.38       0.57       1.56
N4    -0.42  -0.97  0.34   -0.67      8.09       4.77
C5    0.98   -0.36  0.48   -1.18      -2.81      -2.46
N6    1.20   0.42   -0.76  -0.50      5.70       11.15
C7    1.47   -0.11  -1.83  1.53       -11.92     -7.01
C8    0.87   1.79   -0.75  6.89       -6.54      -13.11
C9    0.38   2.33   0.17   -8.14      12.57      10.01
Si10  -0.30  2.34   1.83   -1.39      -1.56      1.95
H11   -2.51  -2.27  -1.00  -1.17      1.16       -3.10
H12   -2.64  -1.96  0.80   0.19       -2.96      -2.44
H13   -2.08  -3.47  -0.09  2.26       -24.36     2.16
H14   -1.24  -0.38  0.87   2.80       -2.10      -1.81
H15   1.62   -1.45  0.54   -1.03      3.55       -0.20
H16   0.93   0.33   1.32   0.59       -0.58      0.14
H17   1.88   0.43   -2.57  1.77       2.44       -2.53
H18   0.56   -0.59  -2.25  0.46       -0.28      -0.50
H19   2.26   -1.21  -1.67  -1.99      3.20       -0.53
H20   1.17   2.34   -1.83  -0.89      -1.77      3.00
H21   0.00   3.63   -0.15  1.43       -3.53      0.82
H22   -1.35  1.00   2.09   1.28       1.89       -0.36
H23   0.80   2.07   2.84   -0.46      0.19       -0.33
H24   -1.07  3.61   2.31   0.67       -1.07      -0.76

# COc1ccc(/N=C\C=C\c2ccccc2)cc1

Energy above the relaxed shape: 0.51 eV

atom  x (Å)  y (Å)  z (Å)  Fx (eV/Å)  Fy (eV/Å)  Fz (eV/Å)
C1    5.13   -0.63  1.03   1.82       -0.29      0.57
O2    4.57   0.44   1.73   -0.72      -0.24      0.10
C3    3.23   0.32   1.98   1.09       0.93       -0.20
C4    2.47   -0.74  1.58   -1.88      -1.64      -0.08
C5    1.08   -0.78  1.89   0.98       1.29       0.52
C6    0.52   0.30   2.61   -1.58      -1.43      -0.74
N7    -0.88  0.29   2.96   1.29       0.11       -0.03
C8    -1.75  0.19   2.04   -1.85      -0.16      0.68
C9    -1.62  0.14   0.60   -1.42      0.09       -0.23
C10   -2.72  -0.01  -0.19  3.21       0.14       -0.44
C11   -2.69  -0.05  -1.65  -0.11      -0.14      -0.83
C12   -1.52  0.14   -2.43  -0.81      0.10       0.81
C13   -1.60  0.11   -3.83  0.74       -0.07      1.22
C14   -2.77  -0.14  -4.46  -1.86      -0.34      -0.61
C15   -3.94  -0.34  -3.68  -0.99      -0.38      -3.05
C16   -3.91  -0.34  -2.34  0.94       0.57       2.10
C17   1.28   1.38   2.98   1.84       0.35       -0.29
C18   2.65   1.39   2.62   -1.39      0.88       1.06
H19   4.71   -0.77  0.05   -0.41      0.03       -0.59
H20   5.12   -1.58  1.58   -0.40      0.18       0.04
H21   6.19   -0.38  0.94   -0.25      0.01       -0.23
H22   2.90   -1.60  1.07   -0.07      0.21       0.07
H23   0.44   -1.61  1.62   0.10       -0.21      -0.13
H24   -2.82  0.16   2.43   1.18       -0.01      -0.58
H25   -0.65  0.30   0.19   0.76       0.08       -0.38
H26   -3.62  -0.21  0.28   -1.97      -0.24      0.83
H27   -0.58  0.37   -1.94  -0.14      -0.10      -0.19
H28   -0.72  0.22   -4.39  0.89       0.25       -0.58
H29   -2.85  -0.18  -5.55  0.10       0.05       0.43
H30   -4.90  -0.54  -4.24  1.06       0.23       0.77
H31   -4.80  -0.47  -1.75  -0.16      -0.12      0.02
H32   0.84   2.20   3.51   -0.02      0.05       0.05
H33   3.26   2.25   2.90   0.03       -0.19      -0.10

# CCc1ccc(P(C)(C)=O)o1

Energy above the relaxed shape: 0.16 eV

atom  x (Å)  y (Å)  z (Å)  Fx (eV/Å)  Fy (eV/Å)  Fz (eV/Å)
C1    2.35   1.61   2.68   0.00       0.02       -0.02
C2    1.10   1.64   1.81   0.02       0.03       0.00
C3    0.98   0.44   0.95   0.03       -0.04      -0.01
C4    1.76   -0.66  0.75   -0.02      0.01       -0.01
C5    1.10   -1.47  -0.23  -0.01      0.02       0.01
C6    -0.04  -0.80  -0.56  0.00       0.01       0.01
P7    -1.33  -1.23  -1.72  0.03       0.12       0.05
C8    -2.84  -1.20  -0.76  -0.19      2.03       1.23
C9    -1.45  0.21   -2.80  -0.01      -0.01      -0.01
O10   -1.04  -2.50  -2.41  -0.02      -0.02      0.00
O11   -0.12  0.37   0.15   -0.01      -0.02      -0.02
H12   2.34   0.74   3.34   0.00       -0.02      0.01
H13   3.25   1.55   2.06   0.00       0.00       0.00
H14   2.41   2.50   3.29   0.00       0.00       0.01
H15   0.21   1.71   2.44   -0.01      0.00       0.01
H16   1.10   2.53   1.18   0.00       -0.01      0.01
H17   2.69   -0.87  1.25   0.01       0.00       0.01
H18   1.41   -2.41  -0.64  0.01       -0.01      -0.01
H19   -2.83  -2.05  -0.07  0.00       0.08       0.06
H20   -3.69  -1.31  -1.43  -0.03      0.08       0.04
H21   -2.94  -0.18  -0.14  0.22       -2.27      -1.37
H22   -2.29  0.07   -3.48  0.01       0.01       0.01
H23   -0.54  0.29   -3.38  0.01       -0.01      0.00
H24   -1.60  1.11   -2.21  0.00       0.00       0.00

# CC(=O)NCC(=O)C(=O)CC(F)(F)F

Energy above the relaxed shape: 1.73 eV

atom  x (Å)  y (Å)  z (Å)  Fx (eV/Å)  Fy (eV/Å)  Fz (eV/Å)
C1    -0.31  -0.05  2.90   2.42       -5.98      0.62
C2    0.01   -0.81  1.63   -1.96      0.77       1.36
O3    1.07   -0.71  1.11   3.07       0.17       -1.57
N4    -0.96  -1.53  1.08   -4.17      -1.01      0.58
C5    -0.83  -2.21  -0.19  -1.61      5.40       -1.83
C6    -0.01  -1.27  -1.23  -1.89      -1.26      2.79
O7    0.70   -1.81  -2.00  1.23       -0.18      -1.64
C8    -0.25  0.23   -1.18  -1.83      0.72       -0.48
O9    -1.39  0.63   -0.86  2.89       -0.62      -0.65
C10   0.97   1.04   -1.66  -2.43      1.51       7.83
C11   0.72   2.55   -1.55  0.12       -2.77      -2.90
F12   1.85   3.10   -1.94  0.83       1.39       0.38
F13   0.31   2.92   -0.41  0.05       1.00       2.52
F14   -0.22  2.93   -2.42  -0.43      0.26       -0.66
H15   0.51   -0.41  3.59   -0.94      0.68       -0.44
H16   -1.22  -0.33  3.28   -2.04      -0.32      0.97
H17   -0.22  0.90   2.73   0.46       5.37       -0.83
H18   -1.97  -1.44  1.45   2.53       -0.11      -0.68
H19   -0.26  -3.03  -0.16  1.81       -3.39      0.23
H20   -1.83  -2.32  -0.68  0.91       -0.29      0.80
H21   1.76   0.80   -0.87  -0.71      0.23       -1.24
H22   1.25   0.77   -2.55  1.68       -1.56      -5.14